Calculated bond lengths and angles (gas phase, atoms numbered as in the SMILES, hydrogens last)

C=C(CO/C=C\Br)C(C)(C)C:

| bond | length (Å) |
| --- | --- |
| C1=C2 | 1.337 |
| C2-C3 | 1.506 |
| C3-O4 | 1.432 |
| O4-C5 | 1.348 |
| C5=C6 | 1.331 |
| C6-Br7 | 1.875 |
| C2-C8 | 1.524 |
| C8-C9 | 1.532 |
| C8-C10 | 1.536 |
| C8-C11 | 1.528 |

| angle | value (degrees) |
| --- | --- |
| C1-C2-C3 | 117.6 |
| C1-C2-C8 | 123.7 |
| C3-C2-C8 | 118.7 |
| C2-C3-O4 | 113.6 |
| C3-O4-C5 | 114.2 |
| O4-C5-C6 | 123.0 |
| C5-C6-Br7 | 122.3 |
| C2-C8-C9 | 110.2 |
| C2-C8-C10 | 110.0 |
| C2-C8-C11 | 111.1 |
| C9-C8-C10 | 108.8 |
| C9-C8-C11 | 108.5 |
| C10-C8-C11 | 108.1 |

C=C(CO/C=C\Br)C(N)=O:

| bond | length (Å) |
| --- | --- |
| C1=C2 | 1.334 |
| C2-C3 | 1.500 |
| C3-O4 | 1.434 |
| O4-C5 | 1.354 |
| C5=C6 | 1.329 |
| C6-Br7 | 1.876 |
| C2-C8 | 1.506 |
| C8-N9 | 1.359 |
| C8=O10 | 1.217 |

| angle | value (degrees) |
| --- | --- |
| C1-C2-C3 | 121.4 |
| C1-C2-C8 | 118.0 |
| C3-C2-C8 | 120.5 |
| C2-C3-O4 | 112.8 |
| C3-O4-C5 | 114.4 |
| O4-C5-C6 | 122.5 |
| C5-C6-Br7 | 122.1 |
| C2-C8-N9 | 115.5 |
| C2-C8-O10 | 121.6 |
| N9-C8-O10 | 122.9 |

C=C(CO/C=C\Br)SC:

| bond | length (Å) |
| --- | --- |
| C1=C2 | 1.338 |
| C2-C3 | 1.503 |
| C3-O4 | 1.424 |
| O4-C5 | 1.351 |
| C5=C6 | 1.330 |
| C6-Br7 | 1.875 |
| C2-S8 | 1.756 |
| S8-C9 | 1.803 |

| angle | value (degrees) |
| --- | --- |
| C1-C2-C3 | 120.9 |
| C1-C2-S8 | 120.0 |
| C3-C2-S8 | 119.0 |
| C2-C3-O4 | 113.5 |
| C3-O4-C5 | 114.8 |
| O4-C5-C6 | 122.6 |
| C5-C6-Br7 | 122.3 |
| C2-S8-C9 | 102.4 |

C=C(CO/C=C/Br)[Si](C)(C)C:

| bond | length (Å) |
| --- | --- |
| C1=C2 | 1.338 |
| C2-C3 | 1.500 |
| C3-O4 | 1.428 |
| O4-C5 | 1.350 |
| C5=C6 | 1.334 |
| C6-Br7 | 1.883 |
| C2-Si8 | 1.881 |
| Si8-C9 | 1.868 |
| Si8-C10 | 1.868 |
| Si8-C11 | 1.865 |

| angle | value (degrees) |
| --- | --- |
| C1-C2-C3 | 118.8 |
| C1-C2-Si8 | 122.3 |
| C3-C2-Si8 | 118.9 |
| C2-C3-O4 | 108.3 |
| C3-O4-C5 | 116.1 |
| O4-C5-C6 | 126.6 |
| C5-C6-Br7 | 119.7 |
| C2-Si8-C9 | 108.6 |
| C2-Si8-C10 | 107.9 |
| C2-Si8-C11 | 110.5 |
| C9-Si8-C10 | 110.3 |
| C9-Si8-C11 | 109.4 |
| C10-Si8-C11 | 110.2 |

C=C(CO/C=C/Br)c1ccc(F)cc1:

| bond | length (Å) |
| --- | --- |
| C1=C2 | 1.338 |
| C2-C3 | 1.509 |
| C3-O4 | 1.421 |
| O4-C5 | 1.352 |
| C5=C6 | 1.333 |
| C6-Br7 | 1.883 |
| C2-C8 | 1.477 |
| C8:C9 | 1.398 |
| C9:C10 | 1.389 |
| C10:C11 | 1.383 |
| C11-F12 | 1.343 |
| C11:C13 | 1.383 |
| C13:C14 | 1.388 |
| C14:C8 | 1.397 |

| angle | value (degrees) |
| --- | --- |
| C1-C2-C3 | 119.4 |
| C1-C2-C8 | 122.5 |
| C3-C2-C8 | 118.1 |
| C2-C3-O4 | 114.1 |
| C3-O4-C5 | 117.2 |
| O4-C5-C6 | 127.1 |
| C5-C6-Br7 | 119.6 |
| C2-C8-C9 | 121.2 |
| C2-C8-C14 | 120.3 |
| C9-C8-C14 | 118.5 |
| C8-C9-C10 | 121.0 |
| C9-C10-C11 | 118.6 |
| C10-C11-F12 | 118.9 |
| C10-C11-C13 | 122.2 |